Reaction enthalpies from bond strengths (calculated, isolated molecules, 298.15 K, bond dissociation enthalpies in kcal/mol, ±0.5 kcal/mol)

NCCC(CN)c1ccc([N+](=O)[O-])cc1 + C -> CCCN + NCCc1ccc([N+](=O)[O-])cc1: ΔH 4.0 kcal/mol
  broken: C-C in NCCC(CN)c1ccc([N+](=O)[O-])cc1 77.5, C-H in C 104.7
  formed: C-C in CCCN 89.7, C-H in NCCc1ccc([N+](=O)[O-])cc1 88.5

C#CC(C)CO + [H][H] -> C#CCCO + C: ΔH -11.2 kcal/mol
  broken: C-C in C#CC(C)CO 80.1, H-H in [H][H] 104.1
  formed: C-H in C#CCCO 90.7, C-H in C 104.7